# Isomers (computed, gas phase, 298.15 K)

## C9H13Cl (±0.8 kJ/mol)

isomer: relative enthalpy (kJ/mol)
CC#C[C@H]1CC[C@H](Cl)CC1: 0.0
CC#C[C@H]1CC[C@@H](Cl)CC1: 1.7

## C15H14O3 (±3 kJ/mol)

O=C(O)COc1cccc(Cc2ccccc2)c1: 0.0
O=C(OCc1ccccc1)c1cccc(CO)c1: 6.0
CC(=O)O[C@@H](Oc1ccccc1)c1ccccc1: 7.1
COc1ccc(-c2cccc(OC(C)=O)c2)cc1: 20.8
COc1cccc(C(=O)OCc2ccccc2)c1: 29.9
COc1ccc(CC(=O)Oc2ccccc2)cc1: 44.4
O=C(/C=C(\O)Cc1ccccc1)Cc1ccco1: 76.5
O=C(/C=C/[C@@H](O)Cc1ccccc1)c1ccco1: 138.9

## C10H10N4OS (±3 kJ/mol)

CSc1ccccc1NC(=O)c1ncn[nH]1: 0.0
NN(C(=O)Nc1ccccc1)c1nccs1: 46.8
O/N=C/c1cccc(CSc2ncn[nH]2)c1: 212.0